Geometry, computed (gas phase, Å, at the energy minimum):

19
C8H10O
H -4.008 0.340 0.146
O -1.546 -1.866 1.953
H 1.378 1.272 -1.624
C -2.313 -1.148 1.356
C -1.949 -0.041 0.437
C -0.572 0.326 0.119
H -0.476 1.161 -0.567
C -2.993 0.621 -0.096
C 2.539 -0.514 -1.015
H 3.575 -0.807 -0.960
H -3.405 -1.282 1.465
C 0.539 -0.258 0.591
H 2.591 0.255 1.037
H 1.903 -1.162 -1.599
C 2.206 0.952 -1.012
H 0.447 -1.076 1.292
C 1.913 0.125 0.204
H -2.851 1.448 -0.777
H 3.021 1.656 -0.951
SMILES: C=C(C=O)/C=C/C1CC1

19
C8H10O
H 0.464 -1.708 0.127
C -1.612 -1.925 0.880
H -1.428 0.770 1.922
H -0.264 0.440 -1.908
H -1.265 -2.008 1.900
C 1.073 1.178 -0.428
C 0.194 1.274 0.738
H 0.500 2.014 1.467
O 2.917 2.095 0.776
H -0.738 -2.207 -1.148
H -2.226 -0.324 -0.490
C -1.443 -0.589 0.210
C -0.568 -1.745 -0.187
H 1.479 0.747 -2.445
C 0.735 0.758 -1.658
H -2.491 -2.506 0.645
C 2.469 1.645 -0.253
H 3.099 1.557 -1.157
C -0.894 0.536 1.007
SMILES: C=C(C=O)/C=C\C1CC1

14
C6H6O2
H -0.663 -1.197 2.367
C -0.185 -1.119 -2.518
H -0.568 -1.501 -0.003
C 0.539 1.689 0.992
C -0.175 -0.503 -0.179
C 0.078 -0.147 -1.450
H -0.588 -2.092 -2.178
H 0.625 2.151 1.991
O 0.851 2.300 -0.001
O 0.011 -0.907 -3.693
H -0.133 0.402 3.130
H 0.468 0.821 -1.722
C -0.277 -0.196 2.240
C 0.017 0.299 1.024
SMILES: C=C(C=O)/C=C/C=O

14
C6H6O2
C 2.110 0.521 0.507
H -1.108 0.217 1.644
H 0.464 1.369 -1.486
H -1.445 0.178 -2.333
C 0.632 0.409 0.441
C -1.035 -0.085 -1.367
O -2.691 -1.745 -1.118
H -1.117 -1.691 0.131
C 0.008 0.602 -0.873
H 2.543 0.371 1.511
O 2.806 0.768 -0.449
C -1.656 -1.251 -0.722
H 0.518 0.111 2.521
C -0.029 0.227 1.594
SMILES: C=C(C=O)/C=C\C=O